Computed bonds broken and formed (gas phase, 298.15 K, bond dissociation enthalpies in kJ/mol, ±2 kJ/mol):

CCCn1ncnn1 + methane (C) → CCn1ncnn1 + ethane (CC): ΔH 13.4 kJ/mol
  broken: C-C in CCCn1ncnn1 359.5, C-H in methane (C) 438.0
  formed: C-C in CCn1ncnn1 361.3, C-H in ethane (CC) 422.8